Calculated conformers (isolated molecules, atoms numbered as in the SMILES, hydrogens last, ±0.4 kJ/mol):

**CSc1cc2ccc(S(C)(=O)=O)cc2o1**

conformer: shape | relative energy (kJ/mol)
1: C1-S2-C3-C4 -132°; C7-C8-S9-C10 -86° | 0.0
2: C1-S2-C3-C4 0°; C7-C8-S9-C10 -88° | 0.1

**CSc1cc2ccc(S)cc2o1**

1: C1-S2-C3-C4 125°; C7-C8-S9-H19 178° | 0.0
2: C1-S2-C3-C4 125°; C7-C8-S9-H19 12° | 0.2
3: C1-S2-C3-C4 0°; C7-C8-S9-H19 -164° | 1.7
4: C1-S2-C3-C4 180°; C7-C8-S9-H19 42° | 5.8
5: C1-S2-C3-C4 -179°; C7-C8-S9-H19 -150° | 6.2